Calculated acidities (isolated molecules, 298.15 K, from a machine-learned potential, ±0.5 kcal/mol)

**CS(=O)(=O)C1(NO)CC1**

ion formed: atom | deprotonation enthalpy (kcal/mol)
[CH2-]S(=O)(=O)C1(NO)CC1: C | 357.3
CS(=O)(=O)C1(N[O-])CC1: O | 358.9
CS(=O)(=O)C1([N-]O)CC1: N | 363.1

**CSCc1nn[nH]n1**

CSCc1nn[n-]n1: N | 328.4

**N#CC1CCCCS1**

N#C[C-]1CCCCS1: C | 361.9

**C=CCNCC(C)C**

C=CC[N-]CC(C)C: N | 384.7

**C#CCCCC(F)(F)F**

[C-]#CCCCC(F)(F)F: C | 373.5